**Isomers, calculated (gas phase, 298.15 K)**

C7H16N2O3Si (±1 kJ/mol)

isomer: ΔH relative to the lowest isomer listed (kJ/mol)
- CO/C(C[Si](C)(C)C)=N/C[N+](=O)[O-]: 0.0
- CO/C(C[Si](C)(C)C)=N\C[N+](=O)[O-]: 14.0

C17H11N5 (±4 kJ/mol)

- c1ccc2nc(/N=N/c3nccc4cccnc34)ccc2c1: 0.0
- C(=N\c1ccc2ccccc2c1)/c1nnnc2ccncc12: 77.1

C6H13NO2S2 (±0.9 kJ/mol)

- CN[C@H]1CCS[C@H]1S(C)(=O)=O: 2.6
- CN[C@H]1CCS[C@@H]1S(C)(=O)=O: 0.0

C7H12O (±1.5 kJ/mol)

- C=C(C)CCC(C)=O: 0.0
- C#CCCCCCO: 142.2
- C1CC1CC[C@H]1CO1: 162.3
- C[C@H](C=O)C1CCC1: 55.0
- C=C(C)C[C@H](C)C=O: 25.1
- C=CCCC[C@H]1CO1: 137.3
- C=C(C)[C@H](C=O)CC: 26.6
- CC(=O)CCC1CC1: 38.2

C6H6F3NO3 (±2 kJ/mol)

- N#CCCC(=O)OCOC(F)(F)F: 31.7
- CC#CN[C@H](OC(F)(F)F)C(=O)O: 178.8
- OCCc1cc(OC(F)(F)F)no1: 200.5
- COC(=O)CC(=O)/N=C/C(F)(F)F: 76.6
- NC(=O)CC(=O)/C=C(\O)C(F)(F)F: 0.0
- O=[N+]([O-])/C=C(/OC(F)(F)F)C1CC1: 445.0

C6H12O4S (±2 kJ/mol)

- CCC(=O)C[C@H](O)S(C)(=O)=O: 58.1
- C[C@H](O)CC(=O)CS(C)(=O)=O: 64.5
- CSC[C@H](O)[C@@H](O)OC(C)=O: 0.0
- CS(=O)(=O)/C=C/[C@H](O)CCO: 146.1
- COC(S)(COC(C)=O)OC: 100.7
- COC(CC(=O)O)(OC)SC: 71.7
- C[S@](=O)CC(=O)C[C@H](O)CO: 120.2
- COC(CC=O)(OC)[S@](C)=O: 231.7

C8H6FN (±1.9 kJ/mol)

- Fc1ccc([C@H]2C=N2)cc1: 178.3
- FC=C=Cc1ccncc1: 181.8
- [C-]#[N+]Cc1ccc(F)cc1: 108.3
- Fc1c[nH]c2ccccc12: 0.0

C6H7FO2 (±0.8 kJ/mol)

- COC(=O)/C=C\C=C\F: 4.9
- COC(=O)/C=C\C=C/F: 3.5
- COC(=O)/C=C/C=C\F: 0.9
- COC(=O)/C=C/C=C/F: 0.0